# Electron affinities of radicals, calculated (isolated molecules, 298.15 K, ±1.9 kJ/mol)

radical	anion	electron affinity (kJ/mol)
CC1CC(C=N[O])N1	CC1CC(C=N[O-])N1	156